Geometry and vibrations of C[C@H]1CSCC[C@H]1CS[C@@H]1CCCCCCN1, C14H27NS2, calculated (gas phase, Å, at the energy minimum)

44
C14H27NS2
C 0.26 3.91 0.18
C 0.96 1.54 -0.29
H 1.55 -5.02 -1.53
H -0.01 3.05 3.48
C 0.30 -1.17 0.16
H -0.20 5.93 0.84
H -1.00 4.89 -1.28
C 0.98 -4.62 -0.69
C -0.89 2.93 2.84
N -0.14 -1.16 -1.22
H -0.09 -3.08 1.05
H -0.64 3.22 -1.68
C -0.86 -3.44 -2.12
C -0.50 -4.52 -1.10
H -1.69 2.53 3.45
C 0.79 -2.51 0.75
C -0.56 2.01 1.68
H -1.74 -3.80 -2.68
H 0.87 5.04 1.92
C -0.00 4.95 1.27
S 1.69 0.00 0.34
H -0.26 1.04 2.08
H -1.46 1.84 1.08
H -1.81 -1.55 -2.36
H 1.18 4.23 -0.33
C 1.65 -3.32 -0.22
H -1.89 -2.16 -0.72
C -1.23 -2.05 -1.59
H 1.34 -2.29 1.67
S -1.44 4.57 2.30
H 1.90 -2.71 -1.09
H 1.44 2.68 1.45
C -0.86 3.90 -0.86
H 1.05 -5.36 0.10
H 0.11 1.24 -0.90
H -1.81 3.60 -0.41
H 0.66 -1.28 -1.83
H -0.53 -0.80 0.77
H 1.70 1.99 -0.95
H -0.78 -5.49 -1.50
C 0.57 2.54 0.80
H -0.06 -3.34 -2.87
H 2.60 -3.58 0.24
H -1.12 -4.38 -0.21

Harmonic vibrations (cm^-1): 20, 30, 40, 63, 96, 123, 139, 160, 165, 184, 204, 220, 252, 271, 291, 299, 310, 329, 345, 377, 395, 415, 469, 477, 494, 512, 587, 604, 672, 682, 723, 730, 753, 768, 773, 780, 826, 834, 857, 874, 895, 911, 941, 946, 977, 996, 1006, 1009, 1034, 1039, 1058, 1071, 1099, 1104, 1108, 1114, 1130, 1144, 1152, 1162, 1192, 1214, 1221, 1231, 1238, 1248, 1274, 1278, 1286, 1291, 1301, 1316, 1324, 1335, 1343, 1344, 1361, 1362, 1380, 1381, 1392, 1396, 1403, 1410, 1412, 1419, 1465, 1472, 1476, 1477, 1486, 1488, 1491, 1495, 1501, 1505, 1510, 1513, 1517, 2991, 3000, 3010, 3018, 3021, 3025, 3028, 3031, 3036, 3037, 3042, 3045, 3046, 3050, 3057, 3062, 3064, 3071, 3074, 3084, 3091, 3095, 3104, 3104, 3112, 3130, 3531
Zero-point energy: 1045 kJ/mol
Entropy at 298.15 K (vibrations below 60 cm^-1 counted as 60): 574.2 J/(mol K)
Rotational constants (GHz): 0.896, 0.152, 0.149